# Enthalpies of homolysis, computed (isolated molecules, 298.15 K, ±2 kJ/mol)

## CCc1cccc(F)n1

bond,radicals formed,enthalpy of homolysis (kJ/mol)
C-C,methyl radical ([CH3]) + [CH2]c1cccc(F)n1,329
C-C,ethyl radical ([CH2]C) + Fc1ccc[c]n1,421
C-F,CCc1ccc[c]n1 + fluorine atom ([F]),528
C-H,[CH2]Cc1cccc(F)n1 + hydrogen atom ([H]),427
C-H,C[CH]c1cccc(F)n1 + hydrogen atom ([H]),364
C-H,CCc1[c]ccc(F)n1 + hydrogen atom ([H]),478
C-H,CCc1c[c]cc(F)n1 + hydrogen atom ([H]),471
C-H,CCc1cc[c]c(F)n1 + hydrogen atom ([H]),482

## CCc1cccc(N)n1

bond,radicals formed,enthalpy of homolysis (kJ/mol)
C-C,methyl radical ([CH3]) + [CH2]c1cccc(N)n1,329
C-C,ethyl radical ([CH2]C) + Nc1ccc[c]n1,415
C-N,CCc1ccc[c]n1 + amino radical ([NH2]),438
C-H,[CH2]Cc1cccc(N)n1 + hydrogen atom ([H]),426
C-H,C[CH]c1cccc(N)n1 + hydrogen atom ([H]),366
C-H,CCc1[c]ccc(N)n1 + hydrogen atom ([H]),478
C-H,CCc1c[c]cc(N)n1 + hydrogen atom ([H]),468
C-H,CCc1cc[c]c(N)n1 + hydrogen atom ([H]),474
N-H,CCc1cccc([NH])n1 + hydrogen atom ([H]),396

## CCc1cccc(O)n1

bond,radicals formed,enthalpy of homolysis (kJ/mol)
C-C,methyl radical ([CH3]) + [CH2]c1cccc(O)n1,328
C-C,ethyl radical ([CH2]C) + Oc1ccc[c]n1,419
C-O,CCc1ccc[c]n1 + hydroxyl radical ([OH]),480
C-H,[CH2]Cc1cccc(O)n1 + hydrogen atom ([H]),428
C-H,C[CH]c1cccc(O)n1 + hydrogen atom ([H]),365
C-H,CCc1[c]ccc(O)n1 + hydrogen atom ([H]),479
C-H,CCc1c[c]cc(O)n1 + hydrogen atom ([H]),470
C-H,CCc1cc[c]c(O)n1 + hydrogen atom ([H]),482
O-H,CCc1cccc([O])n1 + hydrogen atom ([H]),403